Enthalpies of isomers (computed, gas phase, 298.15 K, ±0.3 kcal/mol)

**C4H6O2S**

| isomer | enthalpy above the lowest of these (kcal/mol) |
| --- | --- |
| CC(=O)C(=O)CS | 6.9 |
| O=C(/C=C\O)CS | 6.9 |
| CC(=O)/C=C(\O)S | 0.0 |

**C11H16BrFN2O6**

| isomer | enthalpy above the lowest of these (kcal/mol) |
| --- | --- |
| N[C@](O)(F)[C@]12C[C@H](C(=O)O)C[C@H]1[C@H](O)[C@H](C(=O)O)[C@@H](Br)N2 | 3.6 |
| N[C@](O)(F)[C@]12C[C@H](C(=O)O)C[C@H]1[C@H](O)[C@H](C(=O)O)[C@H](Br)N2 | 2.0 |
| N[C@](O)(F)[C@]12C[C@H](C(=O)O)C[C@H]1[C@H](O)[C@@H](C(=O)O)[C@H](Br)N2 | 1.9 |
| N[C@](O)(F)[C@]12C[C@H](C(=O)O)C[C@H]1[C@@H](O)[C@H](C(=O)O)[C@H](Br)N2 | 0.0 |